Electron affinities of radicals (computed, gas phase, 298.15 K, ±1.9 kJ/mol):

radical: anion | electron affinity (kJ/mol)
[O]B(O)C(O)S: [O-]B(O)C(O)S | 351.8
OB(O)C(O)[S]: OB(O)C(O)[S-] | 258.8
[CH2]S(=O)(=O)C=CCCO: [CH2-]S(=O)(=O)C=CCCO | 247.0
CS(=O)(=O)C=CCC[O]: CS(=O)(=O)C=CCC[O-] | 249.6
C[CH]C(=O)NCOC: C[CH-]C(=O)NCOC | 147.7
CCC(=O)[N]COC: CCC(=O)[N-]COC | 273.3
[O]CC=CC(=O)C(F)F: O=C(C=CC[O-])C(F)F | 250.2
O=C(C=CCO)[C](F)F: O=C(C=CCO)[C-](F)F | 234.5
[C]#CC(=O)C1CC1: [C-]#CC(=O)C1CC1 | 354.8
C#CC(=O)[C]1CC1: C#CC(=O)[C-]1CC1 | 198.6
CSC(=O)[CH]CC#N: CSC(=O)[CH-]CC#N | 244.9
CSC(=O)C[CH]C#N: CSC(=O)C[CH-]C#N | 173.6
[NH]c1cncc(Cl)c1: [NH-]c1cncc(Cl)c1 | 215.4
COB([O])c1nnno1: COB([O-])c1nnno1 | 401.1